Calculated electron affinities of radicals (isolated molecules, 298.15 K, machine-learned potential, ±0.5 kcal/mol)

radical                         anion                            electron affinity (kcal/mol)
CC(=O)NN1CC[C](C(N)=O)C1        CC(=O)NN1CC[C-](C(N)=O)C1        41.3
C[C](CCC(C)=O)C(=O)O            CC(=O)CC[C-](C)C(=O)O            42.5
CC(C)(C)C1CC[C](Oc2ccccc2)C1=O  CC(C)(C)C1CC[C-](Oc2ccccc2)C1=O  44.6
[CH2]C(=O)CCC(C)C(=O)O          [CH2-]C(=O)CCC(C)C(=O)O          45.5
CC(C)(C)[C]1CCC(Oc2ccccc2)C1=O  CC(C)(C)[C-]1CCC(Oc2ccccc2)C1=O  48.3
[CH2]C(=O)NN1CCC(C(N)=O)C1      [CH2-]C(=O)NN1CCC(C(N)=O)C1      52.9
CC(=O)[N]N1CCC(C(N)=O)C1        CC(=O)[N-]N1CCC(C(N)=O)C1        55.6
CC(=O)[CH]CC(C)C(=O)O           CC(=O)[CH-]CC(C)C(=O)O           65.2
CC(=O)NN1CCC(C([NH])=O)C1       CC(=O)NN1CCC(C([NH-])=O)C1       81.0
CC(=O)CCC(C)C([O])=O            CC(=O)CCC(C)C(=O)[O-]            84.7